# Conformers (calculated, isolated molecules, atoms numbered as in the SMILES, hydrogens last, ±0.4 kJ/mol)

## CC#C[C@H]1C[N@]1CCl

conformer,shape,energy above the lowest (kJ/mol)
1,C5-N6-C7-Cl8 -35°,0.00
2,C5-N6-C7-Cl8 86°,12.98
3,C5-N6-C7-Cl8 -152°,13.69

## CC#C[C@H]1C[N@@]1CCl

conformer,shape,energy above the lowest (kJ/mol)
1,C5-N6-C7-Cl8 159°,0.00
2,C5-N6-C7-Cl8 -86°,0.36
3,C5-N6-C7-Cl8 -86°,0.38

## O=C(O[C@H]1C[C@H](C#Cc2ccccc2)CCO1)c1nnno1

conformer,shape,energy above the lowest (kJ/mol)
1,O1-C2-O3-C4 -7°; C2-O3-C4-C5 155°; O1-C2-C18-N19 172°; O3 on C4 axial; C7 on C6 equatorial,0.00
2,O1-C2-O3-C4 -6°; C2-O3-C4-C5 159°; O1-C2-C18-N19 174°,18.45
3,O1-C2-O3-C4 -6°; C2-O3-C4-C5 158°; O1-C2-C18-N19 175°,21.11
4,O1-C2-O3-C4 -5°; C2-O3-C4-C5 157°; O1-C2-C18-N19 -8°,22.10
5,O1-C2-O3-C4 -2°; C2-O3-C4-C5 82°; O1-C2-C18-N19 -172°,23.28